# Conformers (computed, isolated molecules, atoms numbered as in the SMILES, hydrogens last, ±0.1 kcal/mol)

## CCS(=O)(=O)O

| conformer | shape | energy above the lowest (kcal/mol) |
| --- | --- | --- |
| 1 | C1-C2-S3-O4 -47°; C2-S3-O6-H12 -111° | 0.00 |
| 2 | C1-C2-S3-O4 -65°; C2-S3-O6-H12 -107° | 0.13 |

## CO[C@@]1(O[C@@H](NC(F)(F)F)c2ccc(C)cc2)NCC[C@@H]1Br

| conformer | shape | energy above the lowest (kcal/mol) |
| --- | --- | --- |
| 1 | C1-O2-C3-O4 -74°; O2-C3-O4-C5 -59°; C3-O4-C5-N6 84°; O4-C5-N6-C7 71°; C5-N6-C7-F8 -40°; hydrogen bond N6-H···O2 2.27 Å | 0.00 |
| 2 | C1-O2-C3-O4 -63°; O2-C3-O4-C5 -66°; C3-O4-C5-N6 84°; O4-C5-N6-C7 -132°; C5-N6-C7-F8 -180° | 1.09 |
| 3 | C1-O2-C3-O4 -73°; O2-C3-O4-C5 -35°; C3-O4-C5-N6 166°; O4-C5-N6-C7 -87°; C5-N6-C7-F8 -174° | 1.23 |
| 4 | C1-O2-C3-O4 67°; O2-C3-O4-C5 55°; C3-O4-C5-N6 136°; O4-C5-N6-C7 -73°; C5-N6-C7-F8 -178° | 1.45 |
| 5 | C1-O2-C3-O4 63°; O2-C3-O4-C5 82°; C3-O4-C5-N6 -42°; O4-C5-N6-C7 -87°; C5-N6-C7-F8 53° | 1.70 |

## CO[C@@]1(O[C@H](NC(F)(F)F)c2ccc(C)cc2)NCC[C@@H]1Br

| conformer | shape | energy above the lowest (kcal/mol) |
| --- | --- | --- |
| 1 | C1-O2-C3-O4 -70°; O2-C3-O4-C5 -40°; C3-O4-C5-N6 -61°; O4-C5-N6-C7 148°; C5-N6-C7-F8 -62° | 0.00 |
| 2 | C1-O2-C3-O4 67°; O2-C3-O4-C5 67°; C3-O4-C5-N6 -148°; O4-C5-N6-C7 64°; C5-N6-C7-F8 -77° | 1.53 |
| 3 | C1-O2-C3-O4 64°; O2-C3-O4-C5 75°; C3-O4-C5-N6 -152°; O4-C5-N6-C7 74°; C5-N6-C7-F8 157° | 2.66 |
| 4 | C1-O2-C3-O4 -70°; O2-C3-O4-C5 -63°; C3-O4-C5-N6 -167°; O4-C5-N6-C7 83°; C5-N6-C7-F8 49° | 2.79 |
| 5 | C1-O2-C3-O4 -69°; O2-C3-O4-C5 -42°; C3-O4-C5-N6 -60°; O4-C5-N6-C7 149°; C5-N6-C7-F8 -62° | 3.32 |

## CO[C@@]1(O[C@H](NC(F)(F)F)c2ccc(C)cc2)NCC[C@H]1Br

| conformer | shape | energy above the lowest (kcal/mol) |
| --- | --- | --- |
| 1 | C1-O2-C3-O4 61°; O2-C3-O4-C5 75°; C3-O4-C5-N6 -143°; O4-C5-N6-C7 171°; C5-N6-C7-F8 75° | 0.00 |
| 2 | C1-O2-C3-O4 -71°; O2-C3-O4-C5 -55°; C3-O4-C5-N6 -147°; O4-C5-N6-C7 81°; C5-N6-C7-F8 170° | 0.81 |
| 3 | C1-O2-C3-O4 -69°; O2-C3-O4-C5 -50°; C3-O4-C5-N6 -102°; O4-C5-N6-C7 148°; C5-N6-C7-F8 177° | 1.70 |
| 4 | C1-O2-C3-O4 -75°; O2-C3-O4-C5 -47°; C3-O4-C5-N6 -149°; O4-C5-N6-C7 59°; C5-N6-C7-F8 -76° | 2.03 |
| 5 | C1-O2-C3-O4 58°; O2-C3-O4-C5 65°; C3-O4-C5-N6 -143°; O4-C5-N6-C7 132°; C5-N6-C7-F8 -64° | 2.21 |